One bond to hydrogen stretched or pressed: computed positions (Å) and forces (kcal/mol/Å, ±0.2); atoms in the order of the SMILES, hydrogens last

molecule                       bond    relaxed length (Å)  length (Å)  force on H, away from its neighbour (kcal/mol/Å)  energy above the relaxed shape (kcal/mol)
C=C[C@@H](O/C=C\c1cccs1)C1CC1  C1–H15  1.081               1.406       -111.1                                            24.3
C=C[C@@H](OC/C=C/N)C(=C)C      C2–H14  1.083               1.408       -107.4                                            23.5
CC#C[C@@H]1NC(=O)[C@H]1CC#N    C1–H13  1.088               1.197       -61.2                                             3.7
C/N=C(\CCN)OC                  C1–H9   1.092               1.420       -98.7                                             22.1

**C=C[C@@H](O/C=C\c1cccs1)C1CC1**

28
positions, forces
C 2.543 0.006 0.864 -75.1 25.2 52.9
C 2.380 -0.544 -0.336 -8.8 2.8 5.6
C 1.047 -0.790 -0.986 -1.2 0.1 0.3
O -0.031 -0.467 -0.110 -0.4 -0.9 -1.8
C -0.306 -1.404 0.828 -0.1 -0.7 -0.8
C -1.090 -1.158 1.887 -0.5 -0.6 0.6
C -1.696 0.113 2.227 -0.1 0.4 0.0
C -1.650 1.332 1.587 0.1 -0.1 0.0
C -2.380 2.341 2.268 -0.1 -0.2 0.4
C -2.973 1.885 3.412 0.4 -0.2 -0.6
S -2.645 0.226 3.666 0.2 0.0 0.0
C 0.885 0.030 -2.232 -0.1 0.1 0.1
C -0.074 -0.436 -3.283 -0.1 0.5 -0.3
C 1.407 -0.531 -3.524 0.1 0.0 0.2
H 1.443 0.382 1.654 87.1 -29.3 -62.4
H 3.532 0.178 1.263 -3.0 2.2 4.7
H 3.238 -0.824 -0.935 1.5 0.3 1.1
H 0.967 -1.851 -1.260 0.0 0.1 0.0
H 0.127 -2.384 0.663 0.1 0.3 0.2
H -1.274 -1.995 2.547 0.1 0.3 -0.4
H -1.116 1.482 0.663 -0.1 -0.1 -0.1
H -2.463 3.359 1.924 0.0 0.2 -0.1
H -3.581 2.433 4.111 -0.2 0.2 0.2
H 0.984 1.096 -2.080 0.0 0.1 0.1
H -0.628 0.313 -3.827 -0.1 0.0 0.1
H -0.614 -1.350 -3.087 -0.1 -0.4 0.1
H 1.858 -1.512 -3.496 0.0 -0.2 -0.1
H 1.855 0.154 -4.226 0.2 0.1 -0.1

**C=C[C@@H](OC/C=C/N)C(=C)C**

26
positions, forces
C 2.266 0.914 -2.264 1.5 -9.7 -4.7
C 1.562 -0.126 -1.823 13.5 -79.5 -39.0
C 0.555 -0.073 -0.712 -1.7 -7.9 -0.9
O 0.516 1.244 -0.197 1.8 0.2 -2.4
C -0.267 1.363 0.990 -0.3 -0.7 0.5
C 0.319 0.642 2.156 0.3 0.8 -0.2
C -0.316 -0.370 2.756 -1.1 -1.4 0.5
N 0.099 -1.034 3.905 0.2 0.7 -0.5
C -0.806 -0.517 -1.210 -1.0 0.2 -0.2
C -1.323 -1.681 -0.814 -0.8 -0.1 0.1
C -1.502 0.408 -2.160 0.6 -0.1 -0.1
H 2.147 1.891 -1.822 -1.4 -0.2 1.4
H 2.977 0.796 -3.069 0.1 0.6 0.0
H 1.723 -1.397 -2.407 -13.0 96.7 44.9
H 0.870 -0.769 0.074 0.1 0.1 0.0
H -0.312 2.436 1.170 0.1 0.2 -0.1
H -1.286 1.004 0.810 0.1 0.0 -0.1
H 1.289 0.970 2.514 0.3 0.0 0.0
H -1.280 -0.694 2.381 0.5 0.3 0.1
H -0.187 -1.995 3.964 0.1 -0.1 0.0
H 1.073 -0.917 4.132 -0.2 -0.1 0.1
H -0.795 -2.315 -0.113 0.3 -0.2 0.0
H -2.276 -2.033 -1.187 0.5 0.3 0.1
H -0.882 0.590 -3.038 0.0 0.0 0.1
H -1.675 1.377 -1.692 -0.1 0.0 0.0
H -2.455 -0.006 -2.480 -0.2 -0.1 0.1

**CC#C[C@@H]1NC(=O)[C@H]1CC#N**

19
positions, forces
C -3.246 1.785 -1.214 8.1 39.8 -36.5
C -1.977 1.111 -0.962 -1.6 2.0 -1.6
C -0.931 0.545 -0.758 1.0 -0.3 0.4
C 0.335 -0.128 -0.503 -0.5 0.1 -0.5
N 0.385 -1.551 -0.864 0.3 -0.3 0.0
C 0.717 -2.000 0.382 -0.2 0.3 -0.3
O 1.002 -3.077 0.828 0.1 -0.3 0.2
C 0.609 -0.580 0.964 0.3 0.2 0.4
C 1.855 -0.058 1.664 0.1 0.0 -0.2
C 3.026 -0.086 0.787 0.7 -0.1 -0.3
N 3.921 -0.097 0.054 -0.7 0.0 0.5
H -3.636 2.221 -0.297 0.2 1.8 -1.4
H -3.107 2.660 -2.019 -7.3 -44.7 41.1
H -3.981 1.081 -1.597 0.0 1.3 -1.8
H 1.166 0.436 -0.927 -0.1 -0.1 0.1
H 0.373 -2.010 -1.759 0.0 0.1 -0.1
H -0.262 -0.460 1.604 -0.1 0.0 0.1
H 2.059 -0.677 2.539 -0.1 0.1 -0.3
H 1.707 0.966 2.004 -0.1 -0.1 0.2

**C/N=C(\CCN)OC**

20
positions, forces
C 0.105 2.284 -0.087 74.9 12.9 7.2
N 0.000 1.117 -0.953 4.0 9.7 4.2
C 0.428 0.005 -0.528 1.2 -4.7 1.6
C 1.032 -0.341 0.804 1.0 0.8 0.2
C 0.050 -1.127 1.668 -0.8 0.9 -0.6
N -1.138 -0.316 1.933 0.3 -0.2 0.2
O 0.344 -1.104 -1.301 -0.8 2.0 1.0
C -0.243 -0.915 -2.585 0.8 0.1 -0.7
H 1.461 2.640 0.138 -94.9 -22.9 -14.5
H -0.379 3.122 -0.580 7.8 1.8 0.0
H -0.373 2.124 0.880 7.2 0.6 2.0
H 1.920 -0.947 0.627 0.1 -0.2 0.0
H 1.323 0.568 1.324 -0.1 -0.1 -0.7
H 0.525 -1.346 2.623 0.2 -0.1 0.0
H -0.170 -2.078 1.177 0.0 -0.4 -0.1
H -1.650 -0.159 1.073 -0.2 -0.2 -0.1
H -1.765 -0.809 2.555 -0.1 0.2 -0.2
H -0.213 -1.889 -3.063 -0.2 0.3 0.0
H -1.268 -0.562 -2.491 -0.3 0.1 0.1
H 0.322 -0.184 -3.160 -0.4 -0.5 0.4